# Bonds broken and formed, calculated (gas phase, 298.15 K, bond dissociation enthalpies in kcal/mol, from a machine-learned potential, ±0.5 kcal/mol)

FCCc1ccccc1 + hydrogen bromide (Br) -> FCBr + toluene (Cc1ccccc1); broken C-C in FCCc1ccccc1 80.0, Br-H in hydrogen bromide (Br) 87.2; formed C-Br in FCBr 69.8, C-H in toluene (Cc1ccccc1) 89.5; ΔH 167.2 - 159.3 = 7.9 kcal/mol

NC(O)c1ccccc1 + hydrogen ([H][H]) -> benzyl alcohol (OCc1ccccc1) + ammonia (N); broken C-N in NC(O)c1ccccc1 76.6, H-H in hydrogen ([H][H]) 104.1; formed C-H in benzyl alcohol (OCc1ccccc1) 83.3, N-H in ammonia (N) 107.2; ΔH 180.7 - 190.5 = -9.8 kcal/mol